Computed enthalpies of isomers (gas phase, 298.15 K)

C8H12OS (±1.9 kJ/mol)

| isomer | ΔH relative to the lowest isomer listed (kJ/mol) |
| --- | --- |
| CS/C=C/[C@H]1C[C@H]1C(C)=O | 0.0 |
| C#C[C@H]1CC[C@H](S)[C@@H](O)C1 | 10.7 |

C6H13N (±1.4 kJ/mol)

| isomer | ΔH relative to the lowest isomer listed (kJ/mol) |
| --- | --- |
| C/N=C(\C)C(C)C | 0.0 |
| CCC/C(C)=N/C | 4.0 |
| C/N=C/CC(C)C | 6.9 |

C5H7F3N2O2 (±0.9 kJ/mol)

| isomer | ΔH relative to the lowest isomer listed (kJ/mol) |
| --- | --- |
| O=[N+]([O-])NC/C=C/CC(F)(F)F | 0.0 |
| O=[N+]([O-])NC/C=C\CC(F)(F)F | 1.9 |